## Calculated electron affinities of radicals (isolated molecules, 298.15 K, machine-learned potential, ±0.02 eV)

radical	anion	electron affinity (eV)
CC([CH]C(=O)O)CCl	CC([CH-]C(=O)O)CCl	2.153
CC(CCl)CC([O])=O	CC(CCl)CC(=O)[O-]	3.655